**Vibrations, computed (isolated molecules, harmonic)**

Cc1ccc(/C=C/C(=O)CCC(=O)O)cc1, C13H14O3:

Frequencies (harmonic, cm-1): 19, 21, 24, 42, 61, 76, 85, 132, 171, 183, 246, 288, 310, 340, 367, 411, 426, 480, 504, 528, 543, 554, 618, 650, 660, 678, 720, 781, 796, 807, 834, 846, 867, 877, 963, 967, 986, 996, 1006, 1008, 1038, 1064, 1076, 1133, 1164, 1201, 1204, 1223, 1240, 1245, 1271, 1286, 1324, 1327, 1337, 1358, 1402, 1418, 1436, 1444, 1457, 1463, 1494, 1502, 1554, 1615, 1661, 1679, 1724, 1818, 3040, 3053, 3067, 3104, 3106, 3130, 3134, 3158, 3170, 3173, 3184, 3188, 3200, 3774
Zero-point energy: 152.3 kcal/mol
Entropy at 298.15 K (vibrations below 60 cm^-1 counted as 60): 540.1 J/(mol K)
Rotational constants (GHz): 1.941, 0.162, 0.158

FC(F)(F)O[C@@H]1CSCS1, C4H5F3OS2:

Frequencies (harmonic, cm-1): 11, 56, 88, 95, 188, 283, 316, 414, 447, 466, 570, 616, 637, 671, 710, 722, 760, 805, 871, 885, 933, 1005, 1049, 1109, 1173, 1188, 1216, 1231, 1268, 1303, 1322, 1382, 1472, 1480, 3078, 3083, 3108, 3139, 3148
Zero-point energy: 60.5 kcal/mol
Entropy at 298.15 K (vibrations below 60 cm^-1 counted as 60): 416.8 J/(mol K)
Rotational constants (GHz): 1.830, 0.625, 0.556

Nc1ccccc1S(=O)(=O)N[C@@H]1[C@@H](Cl)CN1C=O, C10H12ClN3O3S:

Frequencies (harmonic, cm-1): 16, 36, 49, 65, 82, 101, 143, 166, 186, 211, 240, 273, 299, 306, 310, 340, 349, 404, 442, 447, 450, 493, 521, 546, 555, 578, 613, 647, 713, 723, 735, 755, 780, 823, 856, 876, 904, 946, 975, 980, 1001, 1002, 1034, 1054, 1070, 1081, 1131, 1153, 1160, 1174, 1178, 1181, 1201, 1230, 1255, 1281, 1288, 1329, 1337, 1348, 1351, 1373, 1401, 1420, 1480, 1496, 1521, 1523, 1629, 1646, 1668, 1759, 3004, 3076, 3084, 3120, 3141, 3176, 3197, 3209, 3221, 3516, 3541, 3634
Zero-point energy: 142.4 kcal/mol
Entropy at 298.15 K (vibrations below 60 cm^-1 counted as 60): 549.3 J/(mol K)
Rotational constants (GHz): 0.534, 0.284, 0.228

Nc1ccccc1S(=O)(=O)N[C@@H]1[C@H](Cl)CN1C=O, C10H12ClN3O3S:

Frequencies (harmonic, cm-1): 19, 32, 53, 64, 80, 92, 139, 170, 197, 215, 233, 280, 300, 310, 319, 352, 362, 406, 447, 463, 464, 511, 534, 552, 575, 581, 620, 647, 680, 702, 718, 743, 769, 805, 855, 870, 874, 908, 966, 974, 998, 1018, 1037, 1050, 1053, 1079, 1124, 1148, 1161, 1171, 1179, 1188, 1206, 1238, 1263, 1285, 1294, 1317, 1344, 1347, 1350, 1374, 1400, 1421, 1481, 1497, 1516, 1522, 1622, 1645, 1669, 1756, 3005, 3064, 3078, 3139, 3156, 3176, 3195, 3205, 3218, 3518, 3544, 3667
Zero-point energy: 142.4 kcal/mol
Entropy at 298.15 K (vibrations below 60 cm^-1 counted as 60): 548.7 J/(mol K)
Rotational constants (GHz): 0.570, 0.268, 0.230

Clc1ccc(Cn2cncn2)cc1, C9H8ClN3:

Frequencies (harmonic, cm-1): 16, 38, 65, 117, 214, 247, 313, 331, 368, 414, 434, 509, 639, 650, 677, 691, 711, 776, 825, 844, 857, 863, 904, 950, 969, 971, 992, 1035, 1039, 1120, 1124, 1168, 1182, 1200, 1228, 1242, 1306, 1310, 1332, 1354, 1382, 1394, 1443, 1475, 1492, 1532, 1551, 1624, 1649, 3076, 3131, 3177, 3192, 3213, 3215, 3262, 3273
Zero-point energy: 100.2 kcal/mol
Entropy at 298.15 K (vibrations below 60 cm^-1 counted as 60): 433.5 J/(mol K)
Rotational constants (GHz): 2.017, 0.313, 0.298